Calculated bonds broken and formed (gas phase, 298.15 K, bond dissociation enthalpies in kJ/mol, ±3 kJ/mol)

COC=CC(O)c1ccc(C(F)(F)F)cc1 + Cl → COC=CCl + OCc1ccc(C(F)(F)F)cc1: ΔH 59.4 kJ/mol
  broken: C-C in COC=CC(O)c1ccc(C(F)(F)F)cc1 362.8, Cl-H in Cl 431.1
  formed: C-Cl in COC=CCl 391.3, C-H in OCc1ccc(C(F)(F)F)cc1 343.2

COC=CC(O)c1ccccc1 + C → CC=COC + OCc1ccccc1: ΔH 28.3 kJ/mol
  broken: C-C in COC=CC(O)c1ccccc1 364.3, C-H in C 438.0
  formed: C-C in CC=COC 425.4, C-H in OCc1ccccc1 348.6